Bond lengths and angles (calculated, isolated molecules, atoms numbered as in the SMILES, hydrogens last)

C=Cc1cscc1Cc1ccccc1

bond	length (Å)
C1=C2	1.337
C2-C3	1.466
C3:C4	1.371
C4:S5	1.707
S5:C6	1.711
C6:C7	1.366
C7-C8	1.500
C8-C9	1.514
C9:C10	1.394
C10:C11	1.391
C11:C12	1.391
C12:C13	1.391
C13:C14	1.391
C7:C3	1.436
C14:C9	1.394
C1-H15	1.080
C1-H16	1.082
C2-H17	1.084
C4-H18	1.077
C6-H19	1.078
C8-H20	1.092
C8-H21	1.092
C10-H22	1.083
C11-H23	1.081
C12-H24	1.081
C13-H25	1.081
C14-H26	1.082

angle	value (degrees)
C1-C2-C3	124.5
C2-C3-C4	124.6
C2-C3-C7	123.7
C4-C3-C7	111.7
C3-C4-S5	112.3
C4-S5-C6	91.7
S5-C6-C7	112.3
C6-C7-C8	124.1
C6-C7-C3	111.9
C8-C7-C3	124.0
C7-C8-C9	114.0
C8-C9-C10	120.0
C8-C9-C14	121.2
C10-C9-C14	118.7

C=Cc1cscc1F

bond	length (Å)
C1=C2	1.338
C2-C3	1.458
C3:C4	1.373
C4:S5	1.707
S5:C6	1.711
C6:C7	1.358
C7-F8	1.338
C7:C3	1.428
C1-H9	1.078
C1-H10	1.080
C2-H11	1.084
C4-H12	1.077
C6-H13	1.075

angle	value (degrees)
C1-C2-C3	126.8
C2-C3-C4	123.0
C2-C3-C7	127.8
C4-C3-C7	109.2
C3-C4-S5	113.2
C4-S5-C6	92.1
S5-C6-C7	110.1
C6-C7-F8	122.4
C6-C7-C3	115.4
F8-C7-C3	122.2

C=Cc1cscc1S

bond	length (Å)
C1=C2	1.336
C2-C3	1.463
C3:C4	1.371
C4:S5	1.708
S5:C6	1.708
C6:C7	1.367
C7-S8	1.764
C7:C3	1.436
C1-H9	1.080
C1-H10	1.082
C2-H11	1.084
C4-H12	1.077
C6-H13	1.076
S8-H14	1.339

angle	value (degrees)
C1-C2-C3	124.8
C2-C3-C4	125.4
C2-C3-C7	123.7
C4-C3-C7	111.0
C3-C4-S5	112.5
C4-S5-C6	92.0
S5-C6-C7	111.6
C6-C7-S8	122.0
C6-C7-C3	112.9
S8-C7-C3	125.0

C=Cc1cscc1S(C)(=O)=O

bond	length (Å)
C1=C2	1.336
C2-C3	1.468
C3:C4	1.371
C4:S5	1.710
S5:C6	1.702
C6:C7	1.366
C7-S8	1.753
S8-C9	1.765
S8=O10	1.432
S8=O11	1.434
C7:C3	1.434
C1-H12	1.082
C1-H13	1.080
C2-H14	1.082
C4-H15	1.077
C6-H16	1.077
C9-H17	1.088
C9-H18	1.087
C9-H19	1.086

angle	value (degrees)
C1-C2-C3	123.4
C2-C3-C4	124.6
C2-C3-C7	125.2
C4-C3-C7	110.2
C3-C4-S5	112.7
C4-S5-C6	92.3
S5-C6-C7	111.0
C6-C7-S8	120.5
C6-C7-C3	113.9
S8-C7-C3	125.7
C7-S8-C9	103.3
C7-S8-O10	107.5
C7-S8-O11	108.6
C9-S8-O10	108.2

C=Cc1cscc1[N+](=O)[O-]

bond	length (Å)
C1=C2	1.335
C2-C3	1.468
C3:C4	1.372
C4:S5	1.709
S5:C6	1.695
C6:C7	1.366
C7-N8	1.450
N8=O9	1.223
N8-O10	1.224
C7:C3	1.431
C1-H11	1.082
C1-H12	1.080
C2-H13	1.079
C4-H14	1.077
C6-H15	1.075

angle	value (degrees)
C1-C2-C3	122.6
C2-C3-C4	123.0
C2-C3-C7	127.9
C4-C3-C7	109.1
C3-C4-S5	113.2
C4-S5-C6	92.3
S5-C6-C7	110.5
C6-C7-N8	119.9
C6-C7-C3	114.9
N8-C7-C3	125.2
C7-N8-O9	117.4
C7-N8-O10	117.8
O9-N8-O10	124.8

CC(=O)Nc1cscc1-c1ccccc1

bond	length (Å)
C1-C2	1.509
C2=O3	1.216
C2-N4	1.367
N4-C5	1.399
C5:C6	1.369
C6:S7	1.711
S7:C8	1.705
C8:C9	1.368
C9-C10	1.475
C10:C11	1.398
C11:C12	1.390
C12:C13	1.391
C13:C14	1.391
C14:C15	1.391
C9:C5	1.436
C15:C10	1.399
C1-H16	1.086
C1-H17	1.089
C1-H18	1.088
N4-H19	1.005
C6-H20	1.074
C8-H21	1.077
C11-H22	1.082
C12-H23	1.081
C13-H24	1.080
C14-H25	1.081
C15-H26	1.083

angle	value (degrees)
C1-C2-O3	122.3
C1-C2-N4	114.6
O3-C2-N4	123.1
C2-N4-C5	126.1
N4-C5-C6	126.5
N4-C5-C9	120.4
C6-C5-C9	113.0
C5-C6-S7	111.0
C6-S7-C8	92.4
S7-C8-C9	112.3
C8-C9-C10	124.1
C8-C9-C5	111.2
C10-C9-C5	124.6
C9-C10-C11	120.3